Acidities (computed, isolated molecules, 298.15 K, ±0.6 kcal/mol)

COC(=O)c1cccc2cc[nH]c12

ion formed               atom  deprotonation enthalpy (kcal/mol)
COC(=O)c1cccc2cc[n-]c12  N     351.7

COc1cc2cccc(C(=O)O)c2[nH]1

ion formed                     atom  deprotonation enthalpy (kcal/mol)
COc1cc2cccc(C(=O)O)c2[n-]1     N     332.2
COc1cc2cccc(C(=O)[O-])c2[nH]1  O     336.5

COc1cc2cccc(C(C)(C)C)c2[nH]1

ion formed                    atom  deprotonation enthalpy (kcal/mol)
COc1cc2cccc(C(C)(C)C)c2[n-]1  N     341.9

COc1cc2cccc(C(C)=O)c2[nH]1

ion formed                       atom  deprotonation enthalpy (kcal/mol)
COc1cc2cccc(C(C)=O)c2[n-]1       N     341.8
[CH2-]C(=O)c1cccc2cc(OC)[nH]c12  C     358.9

COc1cc2cccc(C(C)C)c2[nH]1

ion formed                 atom  deprotonation enthalpy (kcal/mol)
COc1cc2cccc(C(C)C)c2[n-]1  N     342.7

COc1cc2cccc(C(F)(F)F)c2[nH]1

ion formed                    atom  deprotonation enthalpy (kcal/mol)
COc1cc2cccc(C(F)(F)F)c2[n-]1  N     339.6

COc1cc2cccc(C3CC3)c2[nH]1

ion formed                 atom  deprotonation enthalpy (kcal/mol)
COc1cc2cccc(C3CC3)c2[n-]1  N     344.8

COc1cc2cccc(Cc3ccccc3)c2[nH]1

ion formed                     atom  deprotonation enthalpy (kcal/mol)
COc1cc2cccc(Cc3ccccc3)c2[n-]1  N     342.5

COc1cc2cccc(F)c2[nH]1

ion formed             atom  deprotonation enthalpy (kcal/mol)
COc1cc2cccc(F)c2[n-]1  N     341.7

COc1cc2cccc(N(C)C)c2[nH]1

ion formed                 atom  deprotonation enthalpy (kcal/mol)
COc1cc2cccc(N(C)C)c2[n-]1  N     345.4

COc1cc2cccc(NC(C)=O)c2[nH]1

ion formed                        atom  deprotonation enthalpy (kcal/mol)
COc1cc2cccc(NC(C)=O)c2[n-]1       N     338.5
COc1cc2cccc([N-]C(C)=O)c2[nH]1    N     343.4
[CH2-]C(=O)Nc1cccc2cc(OC)[nH]c12  C     358.8